**Computed bond lengths and angles (gas phase, atoms numbered as in the SMILES, hydrogens last)**

N[C@H]1C=CCC[C@H]1O:

| bond | length (Å) |
| --- | --- |
| N1-C2 | 1.474 |
| C2-C3 | 1.503 |
| C3=C4 | 1.336 |
| C4-C5 | 1.501 |
| C5-C6 | 1.525 |
| C6-C7 | 1.520 |
| C7-O8 | 1.410 |
| C7-C2 | 1.532 |

| angle | value (degrees) |
| --- | --- |
| N1-C2-C3 | 113.0 |
| N1-C2-C7 | 108.5 |
| C3-C2-C7 | 111.3 |
| C2-C3-C4 | 123.2 |
| C3-C4-C5 | 123.4 |
| C4-C5-C6 | 111.6 |
| C5-C6-C7 | 110.2 |
| C6-C7-O8 | 112.3 |
| C6-C7-C2 | 110.4 |
| O8-C7-C2 | 110.0 |

N[C@H]1C=CCC[C@@H]1O:

| bond | length (Å) |
| --- | --- |
| N1-C2 | 1.466 |
| C2-C3 | 1.506 |
| C3=C4 | 1.335 |
| C4-C5 | 1.502 |
| C5-C6 | 1.526 |
| C6-C7 | 1.512 |
| C7-O8 | 1.412 |
| C7-C2 | 1.520 |

| angle | value (degrees) |
| --- | --- |
| N1-C2-C3 | 114.8 |
| N1-C2-C7 | 107.8 |
| C3-C2-C7 | 110.4 |
| C2-C3-C4 | 123.2 |
| C3-C4-C5 | 123.3 |
| C4-C5-C6 | 111.8 |
| C5-C6-C7 | 110.0 |
| C6-C7-O8 | 109.5 |
| C6-C7-C2 | 110.4 |
| O8-C7-C2 | 110.6 |

Cc1ccc([C@H](O)[C@H](O)Cc2ccco2)cc1:

| bond | length (Å) |
| --- | --- |
| C1-C2 | 1.503 |
| C2:C3 | 1.395 |
| C3:C4 | 1.389 |
| C4:C5 | 1.393 |
| C5-C6 | 1.503 |
| C6-O7 | 1.413 |
| C6-C8 | 1.531 |
| C8-O9 | 1.423 |
| C8-C10 | 1.528 |
| C10-C11 | 1.484 |
| C11:C12 | 1.356 |
| C12:C13 | 1.434 |
| C13:C14 | 1.352 |
| C14:O15 | 1.365 |
| C5:C16 | 1.392 |
| C16:C17 | 1.391 |
| C17:C2 | 1.394 |
| O15:C11 | 1.372 |

| angle | value (degrees) |
| --- | --- |
| C1-C2-C3 | 121.0 |
| C1-C2-C17 | 121.0 |
| C3-C2-C17 | 118.1 |
| C2-C3-C4 | 120.9 |
| C3-C4-C5 | 120.7 |
| C4-C5-C6 | 119.5 |
| C4-C5-C16 | 118.8 |
| C6-C5-C16 | 121.7 |
| C5-C6-O7 | 109.8 |
| C5-C6-C8 | 112.0 |
| O7-C6-C8 | 109.8 |
| C6-C8-O9 | 104.5 |
| C6-C8-C10 | 112.7 |
| O9-C8-C10 | 111.8 |